Proton affinities (calculated, gas phase, 298.15 K, from a machine-learned potential, ±0.4 kcal/mol)

**NCCSCC=O**

| ion formed | atom | proton affinity (kcal/mol) |
| --- | --- | --- |
| [NH3+]CCSCC=O | N | 229.2 |
| NCC[SH+]CC=O | S | 204.9 |

**NCCSCCl**

| ion formed | atom | proton affinity (kcal/mol) |
| --- | --- | --- |
| [NH3+]CCSCCl | N | 221.9 |

**NCCSCF**

| ion formed | atom | proton affinity (kcal/mol) |
| --- | --- | --- |
| [NH3+]CCSCF | N | 222.5 |

**NCCSCO**

| ion formed | atom | proton affinity (kcal/mol) |
| --- | --- | --- |
| [NH3+]CCSCO | N | 223.8 |
| NCC[SH+]CO | S | 203.6 |